**Geometry (computed, gas phase, Å, at the energy minimum)**

**CN(C)[C@H]1CCC[C@H](CCCc2ccccc2)[C@H]2CCC[C@H]2C1, C22H35N**

Rotational constants (GHz): 0.323, 0.199, 0.188

58
CN(C)[C@H]1CCC[C@H](CCCc2ccccc2)[C@H]2CCC[C@H]2C1 C22H35N
H 3.4890 3.4717 -1.3279
C -2.3172 0.7506 1.1615
H 1.1297 -2.5169 -1.3361
H -0.6703 -1.1871 -4.0774
H 0.7508 4.4274 0.8102
H -1.4398 1.2909 1.4959
H -0.0170 -0.5726 0.6736
H 1.8251 3.6868 -1.9084
C 2.4843 3.7698 -1.0311
C -1.6238 -1.1494 2.6669
C -2.5703 -0.5205 1.6754
H -1.0939 -2.4040 -2.0887
C 1.2208 -0.5645 -3.1636
C -0.3048 -0.6779 -3.1873
C -3.7088 -1.1964 1.2317
H 2.6077 -0.6488 -1.5139
H 3.4449 -0.7832 2.0333
C 2.2518 0.8154 1.2337
H 0.2019 0.9703 -0.7169
N 2.0550 2.9740 0.1019
H -1.9340 -3.2619 2.3609
H -2.1143 -1.2280 3.6403
C 1.5493 -0.4457 -1.6737
C -0.5968 -2.6159 0.8226
C 0.6599 -1.5595 -1.0773
C 2.7701 -0.6299 1.1892
H -5.4358 -1.1624 -0.0373
C -4.2900 0.6445 -0.2152
C 2.2089 1.5276 -0.1208
H -0.7740 -0.4780 2.8068
C 0.4280 -1.5418 0.4347
C -1.1210 -2.5398 2.2578
H -1.4537 -2.5431 0.1534
H -0.3558 -2.8498 2.9715
H -0.1562 -3.6042 0.6547
H 0.4137 2.8017 1.3925
H 1.6694 -1.4794 -3.5581
H -3.9284 -2.1844 1.6167
H -1.3967 -0.8664 -1.3077
H 2.9057 1.4202 1.8626
C -3.1658 1.3327 0.2245
H -0.0357 3.2613 -0.2634
C 1.6909 -1.7134 1.2786
C 0.7261 3.3765 0.5227
H 2.5119 4.8196 -0.7394
H 1.3787 -1.7672 2.3250
H 1.1860 1.6472 -1.9880
H 2.1376 -2.6867 1.0488
H -0.7520 0.3168 -3.1807
H -2.9447 2.3185 -0.1617
H 1.6027 0.2726 -3.7490
C -0.6581 -1.4270 -1.8857
H -4.9503 1.0888 -0.9464
H 1.2659 0.8370 1.7074
C 1.2104 0.9584 -1.1394
C -4.5605 -0.6218 0.2956
H 3.2083 1.4167 -0.5563
H 3.3848 -0.7696 0.3008

**CN(C)[C@H]1CCC[C@H](CCCc2ccccc2)[C@@H]2CCC[C@@H]2C1, C22H35N**

Rotational constants (GHz): 0.333, 0.212, 0.181

58
CN(C)[C@H]1CCC[C@H](CCCc2ccccc2)[C@@H]2CCC[C@@H]2C1 C22H35N
C 1.5089 3.6221 2.6128
H 0.4843 -0.0853 2.6450
N 1.3424 2.9274 1.3463
H -0.7564 -3.2906 1.4077
C 2.3519 3.4081 0.4157
H 2.3989 1.1981 1.9079
H -3.3665 -0.3073 -2.3458
C 0.2435 1.0596 -3.3520
C -0.0686 -2.4460 1.4649
C -0.3826 -1.6414 -3.3208
H -2.9220 -2.2305 0.7888
H -1.8908 -0.6501 2.5337
H 3.0580 -1.6351 0.5091
H 0.3620 1.2424 -0.3461
H 1.3426 -0.9788 -0.9385
H 1.5562 4.6928 2.4238
H 2.1902 0.4525 -4.0274
H 1.4729 -3.5080 0.3972
H 2.1459 3.0686 -0.5951
H 2.0835 1.0375 -0.4670
H -1.0884 2.0423 1.3243
C -2.7391 -1.1791 -2.5468
C 1.0941 -0.7393 0.0978
H 3.3681 3.0818 0.6936
C 0.8854 -1.2269 -3.7088
C 1.4015 1.4651 1.5125
H -0.4147 -2.0457 -0.5600
H -0.6213 -2.6980 -3.3200
H -1.7679 1.3699 -2.6733
C -1.0248 0.6371 -2.9629
C -0.2969 -1.4320 0.3348
C 1.2213 0.7880 0.1528
H 0.6628 3.4408 3.2702
C -2.7972 -1.4608 0.0200
C 1.3907 -2.8522 1.2675
H -3.7431 -2.6983 -1.4220
H 0.5928 1.4118 3.5010
C -2.8085 -2.1378 -1.3502
C -1.0843 1.3053 2.1304
H -3.6896 -0.8305 0.0802
H -0.1927 -1.9942 2.4505
C 2.0847 -1.5189 0.9869
C 1.2044 0.1285 -3.7247
H -1.5867 1.7837 2.9737
H 2.2531 -1.0013 1.9320
C -1.9164 0.0915 1.7292
H -2.0126 -2.8808 -1.4306
H 2.4309 3.3260 3.1396
C -1.5833 -0.5905 0.3949
H 1.6240 -1.9601 -4.0024
H 1.8115 -3.3801 2.1227
H -2.9581 0.4178 1.6636
C 0.3631 0.9892 2.5239
H 2.3362 4.4965 0.4097
H 0.4778 2.1154 -3.3604
H -1.4977 0.1969 -0.3605
H -3.1768 -1.6811 -3.4131
C -1.3564 -0.7163 -2.9364

**COC(=O)[C@H]1CC(=O)N(SC)C1, C7H11NO3S**

Rotational constants (GHz): 1.755, 0.414, 0.375

23
COC(=O)[C@H]1CC(=O)N(SC)C1 C7H11NO3S
H 3.4796 2.1681 2.6222
C 2.9571 1.5535 1.8910
H -2.8593 1.2967 -2.6056
H -3.2621 -0.3584 -3.0898
O -0.7493 -0.2090 -2.3806
C -0.2434 0.3694 0.8071
H 2.5601 2.1928 1.1063
H -1.0344 0.6843 1.4817
H -4.3290 0.5161 -1.9550
H 3.6399 0.8121 1.4851
C 1.5227 -1.2042 0.9215
C -0.6473 -0.8426 -0.0560
C -3.3064 0.3621 -2.2779
H 0.0478 1.2198 0.1824
H 1.1620 -1.2313 -1.1751
S 1.6331 0.7322 2.7919
O -2.6125 -0.1437 -1.1293
H 0.5625 -2.6634 -0.3358
O 2.5751 -1.6940 1.2522
H -1.3518 -1.4492 0.5098
N 0.8987 -0.1424 1.5529
C -1.3088 -0.3846 -1.3290
C 0.6657 -1.5843 -0.2700